# Computed geometry and vibrations (gas phase, Å, at the energy minimum)

## COC(=O)c1csc(C(N)=O)n1, C6H6N2O3S

18
COC(=O)c1csc(C(N)=O)n1 C6H6N2O3S
S 0.10 2.90 -0.39
O 2.21 3.21 1.72
H -2.46 -3.03 -0.72
H 2.03 0.07 2.05
H 3.08 1.15 2.94
C -0.84 1.70 -1.14
N 2.38 0.99 2.24
C 0.84 1.68 0.57
C -0.54 0.47 -0.62
O -2.06 -0.77 -1.94
H -0.93 -3.86 -0.30
C -1.21 -0.77 -1.09
N 0.42 0.46 0.35
C -1.39 -3.07 -0.90
H -1.21 -3.24 -1.96
C 1.88 2.05 1.57
O -0.76 -1.86 -0.47
H -1.56 1.92 -1.91

Vibrational wavenumbers, cm⁻¹: 46, 66, 96, 104, 151, 175, 191, 242, 278, 316, 330, 363, 431, 492, 538, 600, 634, 643, 722, 767, 779, 801, 838, 880, 938, 1030, 1095, 1122, 1149, 1185, 1221, 1291, 1365, 1398, 1474, 1496, 1507, 1517, 1542, 1614, 1765, 1778, 3068, 3151, 3184, 3265, 3597, 3744
Zero-point energy: 329 kJ/mol
Entropy at 298.15 K (vibrations below 60 cm^-1 counted as 60): 452.1 J/(mol K)
Rotational constants (GHz): 1.677, 0.485, 0.377

## COC(=O)c1csc(F)n1, C5H4FNO2S

14
COC(=O)c1csc(F)n1 C5H4FNO2S
S -3.28 -0.21 -0.88
H 2.90 -0.91 0.88
H 3.42 0.64 0.16
H 2.58 0.60 1.73
F -2.44 1.18 -2.95
C -2.05 -0.59 0.25
C -2.08 0.60 -1.82
N -0.88 0.61 -1.38
O 1.44 0.29 0.02
C 2.67 0.14 0.75
C -0.86 -0.08 -0.18
C 0.39 -0.26 0.60
H -2.23 -1.15 1.15
O 0.42 -0.86 1.66

Vibrational wavenumbers, cm⁻¹: 52, 106, 132, 155, 211, 294, 311, 345, 385, 485, 545, 585, 620, 752, 762, 787, 823, 870, 939, 1030, 1121, 1186, 1220, 1266, 1289, 1381, 1478, 1497, 1507, 1556, 1593, 1776, 3068, 3150, 3186, 3269
Zero-point energy: 238 kJ/mol
Entropy at 298.15 K (vibrations below 60 cm^-1 counted as 60): 399.0 J/(mol K)
Rotational constants (GHz): 2.720, 0.676, 0.543